Geometry, computed (isolated molecules, Å, at the energy minimum)

Nc1ccc(C#CCOC(F)(F)F)cc1, C10H8F3NO:

Rotational constants (GHz): 2.419, 0.158, 0.155

23
Nc1ccc(C#CCOC(F)(F)F)cc1
N -2.2358 4.0747 1.9720
C 1.8692 -4.6075 -1.5649
C -2.1093 2.3746 0.2524
C -0.4229 2.4695 1.9661
C 1.7244 -2.2768 -1.5785
F 3.1972 -4.6021 -1.3879
F 1.6664 -4.7068 -2.8854
H -0.0195 2.9234 2.8617
H -1.8490 0.8567 -1.2324
H 2.7951 -2.1779 -1.4040
C 0.4198 -0.2822 -0.4009
C -0.2648 0.8097 0.2129
C -1.4489 1.3106 -0.3372
H -3.2151 4.1566 1.7585
H -2.0517 4.2178 2.9502
H -3.0216 2.7543 -0.1886
C 1.0002 -1.2040 -0.9235
C 0.2360 1.4055 1.3749
H 1.5347 -2.2679 -2.6510
F 1.3786 -5.6872 -0.9879
C -1.6054 2.9686 1.4128
H 1.1479 1.0256 1.8126
O 1.2743 -3.5352 -1.0318

COC(=O)[C@]1(Cl)CCCN1[C@H](O)C1(C(=O)CNN)CCCCC1, C15H26ClN3O4:

Rotational constants (GHz): 0.368, 0.199, 0.170

49
COC(=O)[C@]1(Cl)CCCN1[C@H](O)C1(C(=O)CNN)CCCCC1
H 3.4284 1.3136 1.8634
N -0.7454 1.1279 -0.1232
H 2.9587 0.6172 0.4498
C -0.5993 3.3677 0.4464
H -1.6030 -1.1592 1.5141
H 3.7307 2.9440 -0.8773
H -0.1302 -4.5128 -1.8373
H -2.5323 -1.7627 0.1577
H 0.3017 0.1177 1.9229
H 0.4260 -2.1144 -2.1512
H -2.7575 0.8849 0.4832
C -1.8491 1.3735 0.8281
C -0.2475 2.3334 -0.6037
C -1.9757 2.8946 0.8942
H -2.2385 3.2418 1.8899
H -2.2077 0.6323 -2.1767
C -0.4921 -1.3804 -0.3495
H 3.3785 4.6620 -1.2156
N 2.6524 0.8798 1.3831
H 3.1163 3.4168 -2.4718
H -1.5850 0.9641 1.8046
C -1.3493 -3.2647 1.1391
C -0.1687 -3.8329 -0.9853
H -0.0743 0.1415 -1.7850
C 1.1923 2.3251 -1.0956
H 2.9485 -1.0467 1.8769
O 1.7400 3.5284 -0.9232
O 1.9045 -1.4689 -0.2798
C -0.8258 -0.0251 -1.0157
H -0.5674 4.3770 0.0532
H 0.1340 3.2730 1.2501
O 1.7599 1.3849 -1.5841
C 0.9805 -0.7150 1.7624
C 0.8821 -1.2098 0.3185
N 2.3127 -0.2980 2.1355
H -2.7309 3.2437 0.1925
C -1.2778 -4.2427 -0.0255
H -2.2350 -4.2424 -0.5555
Cl -1.1432 2.8904 -2.2436
C -1.5639 -1.8300 0.6569
H -0.4188 -3.3339 1.7116
H 0.7981 -3.9044 -0.4809
H -2.1549 -3.5365 1.8226
H 0.6719 -1.5323 2.4197
H -1.3161 -2.3667 -2.0529
C -0.3851 -2.4101 -1.4862
C 3.0839 3.6376 -1.4083
O -2.1119 -0.1267 -1.5905
H -1.1145 -5.2567 0.3420

CN(C)C/C=C/C(=O)CS, C7H13NOS:

Rotational constants (GHz): 1.882, 0.511, 0.442

23
CN(C)C/C=C/C(=O)CS
H 0.8845 1.3073 -0.8323
S -2.8536 1.3226 -1.6649
H 2.3062 1.3740 0.2294
H 3.7511 -0.8440 -1.2085
O -3.2589 1.1500 1.7839
C -0.4706 -0.5456 0.3319
H -3.3375 2.4057 -1.0462
H -0.8415 0.4741 2.1397
C 0.9524 -0.9198 0.5922
H -3.0152 -0.8295 -0.7189
H 3.6280 -0.7300 0.5576
C 1.8776 0.8954 -0.6653
C -1.2360 0.1366 1.1886
C -3.3168 0.1507 -0.3566
H 1.0145 -2.0048 0.7088
N 1.8041 -0.5500 -0.5268
C -2.6420 0.5157 0.9483
H 1.2926 -0.4666 1.5383
H 2.5022 1.1435 -1.5212
C 3.1333 -1.1059 -0.3515
H -4.3916 0.1656 -0.2050
H 3.0736 -2.1912 -0.2884
H -0.8565 -0.8535 -0.6332

CN(C)C/C=C\C(=O)CS, C7H13NOS:

Rotational constants (GHz): 3.356, 0.396, 0.384

23
CN(C)C/C=C\C(=O)CS
C -0.0680 -0.8977 0.4735
H -0.3620 1.0348 -0.4180
C -0.7814 0.4151 0.3873
H 1.6212 -2.1346 0.4017
S 4.5074 -1.1886 0.9672
H -2.7189 1.8423 1.4419
H 4.4593 -0.0480 1.6651
H 4.1357 0.2566 -0.9417
H 3.5238 -1.4027 -1.1559
H -0.6050 0.9683 1.3128
H -3.5854 -0.4938 -1.1709
O 1.9847 1.1105 0.0139
H -0.7038 -1.7405 0.7221
C -2.9191 1.4664 0.4401
H -2.2157 0.3884 -1.8821
H -3.9907 1.3025 0.3398
H -2.6185 2.2366 -0.2869
C 3.5961 -0.5589 -0.4707
C 1.2417 -1.1264 0.3000
H -1.9932 -1.2514 -1.2451
N -2.2159 0.2127 0.2370
C -2.5161 -0.3099 -1.0850
C 2.2238 -0.0818 -0.0463

CSc1cc(NN)ccc1N, C7H11N3S:

Rotational constants (GHz): 1.520, 0.661, 0.493

22
CSc1cc(NN)ccc1N
H -0.3136 3.0530 0.7192
S 0.6669 -2.1315 -1.2261
C 1.2473 -2.9348 0.2888
N -2.5158 1.7176 0.1539
H 3.4417 0.6365 -0.5609
C 0.3808 -0.5017 -0.6037
C 1.1755 1.6195 0.1823
H -2.5848 2.4397 0.8523
N -3.5732 0.7993 0.3332
C -0.9358 -0.0575 -0.4394
H 1.9947 2.2796 0.4380
H 2.1182 -2.4172 0.6825
N 2.7782 -0.1075 -0.4183
H -1.7369 -0.7354 -0.6961
H 1.5168 -3.9541 0.0212
C -1.2059 1.2213 0.0317
C 1.4586 0.3385 -0.3042
C -0.1262 2.0539 0.3465
H -3.8648 0.4720 -0.5772
H 0.4528 -2.9514 1.0298
H -3.2535 -0.0074 0.8620
H 2.8790 -0.8322 -1.1156

CCc1ccc2ccc(C(C)C)cc2n1, C14H17N:

Rotational constants (GHz): 1.448, 0.302, 0.271

32
CCc1ccc2ccc(C(C)C)cc2n1
C 0.4060 0.4391 -0.1552
N 0.9583 1.1752 -1.1622
C 0.7948 3.9896 -2.7551
C -2.4796 -3.2935 0.4205
C 0.2248 0.9475 1.1521
H -0.3923 -3.9979 2.0995
H 2.3763 2.5233 -2.7325
H -0.7576 -3.2777 -0.8449
H 1.2013 4.5627 -3.5870
C 1.1912 3.0013 0.3828
H -0.4829 0.5013 3.1419
H 0.0438 3.3034 -3.1434
H 0.5170 2.6973 2.3902
H 0.1530 -1.2493 -1.4496
C -0.7246 -1.1685 1.8347
H -2.7817 -4.2999 0.1308
C 1.8967 3.2108 -2.0382
C -0.3484 0.1121 2.1407
C -0.5533 -1.6899 0.5251
C 0.6384 2.2753 1.4006
H -3.0518 -2.5780 -0.1685
C -0.9781 -3.1044 0.2109
H 2.6551 3.9003 -1.6637
C -0.1868 -4.1187 1.0351
H 1.5225 4.0190 0.5371
C 0.0038 -0.8877 -0.4404
H 0.8851 -3.9986 0.8837
C 1.3372 2.4079 -0.8989
H -2.7451 -3.1552 1.4693
H 0.3003 4.6824 -2.0742
H -1.1598 -1.7937 2.6031
H -0.4637 -5.1353 0.7559